## Proton affinities (calculated, isolated molecules, 298.15 K, ±0.5 kcal/mol)

### CC(=O)C1CCCC(O)O1

ion formed: atom; proton affinity (kcal/mol)
- CC(=[OH+])C1CCCC(O)O1: O; 207.8
- CC(=O)C1CCCC(O)[OH+]1: O; 203.4

### CC(=O)C1CCCC(S(C)(=O)=O)O1

- CC(=[OH+])C1CCCC(S(C)(=O)=O)O1: O; 209.6
- CC(=O)C1CCCC(S(C)(=O)=O)[OH+]1: O; 195.0

### CC(=O)C1CCCCO1

- CC(=[OH+])C1CCCCO1: O; 207.5
- CC(=O)C1CCCC[OH+]1: O; 203.5